Bond dissociation enthalpy by substituent (calculated, gas phase, 298.15 K, ±2 kJ/mol)

substituent     molecule              product                         bond dissociation enthalpy (kJ/mol)
ethyl           CCCNCNC(C)=O          CCC[NH] + [CH2]NC(C)=O          327
methyl          CCNCNC(C)=O           CC[NH] + [CH2]NC(C)=O           328
carbamoyl       CC(=O)NCNCC(N)=O      [CH2]NC(C)=O + [NH]CC(N)=O      332
dimethylamino   CC(=O)NCNCN(C)C       [CH2]NC(C)=O + CN(C)C[NH]       342
acetoxy         CC(=O)NCNCOC(C)=O     [CH2]NC(C)=O + CC(=O)OC[NH]     348
methylsulfonyl  CC(=O)NCNCS(C)(=O)=O  [CH2]NC(C)=O + CS(=O)(=O)C[NH]  348
acetamido       CC(=O)NCNCNC(C)=O     [CH2]NC(C)=O + CC(=O)NC[NH]     354
bromo           CC(=O)NCNCBr          [CH2]NC(C)=O + [NH]CBr          357

substituent     molecule              product                        bond dissociation enthalpy (kJ/mol)
tert-butyl      CC(CCC(C)(C)C)OO      CC([CH]CC(C)(C)C)OO + [H]      412
phenyl          CC(CCc1ccccc1)OO      CC([CH]Cc1ccccc1)OO + [H]      413
methylsulfonyl  CC(CCS(C)(=O)=O)OO    CC([CH]CS(C)(=O)=O)OO + [H]    414
H               CCC(C)OO              C[CH]C(C)OO + [H]              415
methyl          CCCC(C)OO             CC[CH]C(C)OO + [H]             416
vinyl           C=CCCC(C)OO           C=CC[CH]C(C)OO + [H]           417
nitro           CC(CC[N+](=O)[O-])OO  CC([CH]C[N+](=O)[O-])OO + [H]  418

substituent     molecule                 product                         bond dissociation enthalpy (kJ/mol)
4-methylphenyl  COC(=O)CC(O)c1ccc(C)cc1  COC(=O)C[CH]c1ccc(C)cc1 + [OH]  358
acetyl          COC(=O)CC(O)C(C)=O       COC(=O)C[CH]C(C)=O + [OH]       375
trimethylsilyl  COC(=O)CC(O)[Si](C)(C)C  COC(=O)C[CH][Si](C)(C)C + [OH]  383
carbamoyl       COC(=O)CC(O)C(N)=O       COC(=O)C[CH]C(N)=O + [OH]       394
H               COC(=O)CCO               [CH2]CC(=O)OC + [OH]            404
2-hydroxyethyl  COC(=O)CC(O)CCO          COC(=O)C[CH]CCO + [OH]          409
cyclobutyl      COC(=O)CC(O)C1CCC1       COC(=O)C[CH]C1CCC1 + [OH]       409
methyl          COC(=O)CC(C)O            C[CH]CC(=O)OC + [OH]            411